Reaction enthalpies from bond strengths (calculated, gas phase, 298.15 K, bond dissociation enthalpies in kJ/mol, ±1.9 kJ/mol)

C=CC1(C)CCCC1 + hydrogen ([H][H]) → methane (C) + vinylcyclopentane (C=CC1CCCC1); broken C-C in C=CC1(C)CCCC1 298, H-H in hydrogen ([H][H]) 435; formed C-H in methane (C) 438, C-H in vinylcyclopentane (C=CC1CCCC1) 340; ΔH 733 - 778 = -45 kJ/mol